**Bond strengths, calculated (gas phase, 298.15 K, from a machine-learned potential, ±2 kJ/mol)**

N#CC1CNCCO1:

{"bond": "C-H", "radicals_formed": "N#C[C]1CNCCO1 + hydrogen atom, [H]", "bond_dissociation_enthalpy_kj_per_mol": 374.0}
{"bond": "C-H", "radicals_formed": "N#CC1[CH]NCCO1 + hydrogen atom, [H]", "bond_dissociation_enthalpy_kj_per_mol": 389.0}
{"bond": "C-H", "radicals_formed": "N#CC1CN[CH]CO1 + hydrogen atom, [H]", "bond_dissociation_enthalpy_kj_per_mol": 392.9}
{"bond": "N-H", "radicals_formed": "N#CC1C[N]CCO1 + hydrogen atom, [H]", "bond_dissociation_enthalpy_kj_per_mol": 404.6}
{"bond": "C-H", "radicals_formed": "N#CC1CNC[CH]O1 + hydrogen atom, [H]", "bond_dissociation_enthalpy_kj_per_mol": 409.4}
{"bond": "C-C", "radicals_formed": "[C]#N + [CH]1CNCCO1", "bond_dissociation_enthalpy_kj_per_mol": 484.3}

C=CCC(O)(C#N)CC:

{"bond": "C-C", "radicals_formed": "allyl radical, [CH2]C=C + CC[C](O)C#N", "bond_dissociation_enthalpy_kj_per_mol": 271.9}
{"bond": "C-C", "radicals_formed": "C=CC[C](O)C#N + ethyl radical, [CH2]C", "bond_dissociation_enthalpy_kj_per_mol": 334.4}
{"bond": "C-O", "radicals_formed": "C=CC[C](C#N)CC + hydroxyl radical, [OH]", "bond_dissociation_enthalpy_kj_per_mol": 365.1}
{"bond": "C-H", "radicals_formed": "C=C[CH]C(O)(C#N)CC + hydrogen atom, [H]", "bond_dissociation_enthalpy_kj_per_mol": 380.6}
{"bond": "C-C", "radicals_formed": "[CH2]C(O)(C#N)CC=C + methyl radical, [CH3]", "bond_dissociation_enthalpy_kj_per_mol": 387.8}
{"bond": "C-H", "radicals_formed": "C=CCC(O)(C#N)[CH]C + hydrogen atom, [H]", "bond_dissociation_enthalpy_kj_per_mol": 421.9}
{"bond": "C-H", "radicals_formed": "[CH2]CC(O)(C#N)CC=C + hydrogen atom, [H]", "bond_dissociation_enthalpy_kj_per_mol": 425.8}
{"bond": "C-C", "radicals_formed": "vinyl radical, [CH]=C + [CH2]C(O)(C#N)CC", "bond_dissociation_enthalpy_kj_per_mol": 434.0}
{"bond": "O-H", "radicals_formed": "C=CCC([O])(C#N)CC + hydrogen atom, [H]", "bond_dissociation_enthalpy_kj_per_mol": 456.3}
{"bond": "C-H", "radicals_formed": "C=[C]CC(O)(C#N)CC + hydrogen atom, [H]", "bond_dissociation_enthalpy_kj_per_mol": 456.4}
{"bond": "C-H", "radicals_formed": "[CH]=CCC(O)(C#N)CC + hydrogen atom, [H]", "bond_dissociation_enthalpy_kj_per_mol": 467.9}
{"bond": "C-C", "radicals_formed": "C=CC[C](O)CC + [C]#N", "bond_dissociation_enthalpy_kj_per_mol": 476.9}

c1ccc(Oc2cccc(C3CO3)c2)cc1:

{"bond": "C-O", "radicals_formed": "phenoxy radical, [O]c1ccccc1 + [c]1cccc(C2CO2)c1", "bond_dissociation_enthalpy_kj_per_mol": 339.3}
{"bond": "C-O", "radicals_formed": "phenyl radical, [c]1ccccc1 + [O]c1cccc(C2CO2)c1", "bond_dissociation_enthalpy_kj_per_mol": 339.3}
{"bond": "C-H", "radicals_formed": "c1ccc(Oc2cccc([C]3CO3)c2)cc1 + hydrogen atom, [H]", "bond_dissociation_enthalpy_kj_per_mol": 407.7}
{"bond": "C-H", "radicals_formed": "[CH]1OC1c1cccc(Oc2ccccc2)c1 + hydrogen atom, [H]", "bond_dissociation_enthalpy_kj_per_mol": 435.4}
{"bond": "C-C", "radicals_formed": "[c]1cccc(Oc2ccccc2)c1 + [CH]1CO1", "bond_dissociation_enthalpy_kj_per_mol": 459.6}
{"bond": "C-H", "radicals_formed": "[c]1cccc(Oc2cccc(C3CO3)c2)c1 + hydrogen atom, [H]", "bond_dissociation_enthalpy_kj_per_mol": 471.5}
{"bond": "C-H", "radicals_formed": "[c]1cc(Oc2ccccc2)cc(C2CO2)c1 + hydrogen atom, [H]", "bond_dissociation_enthalpy_kj_per_mol": 472.3}
{"bond": "C-H", "radicals_formed": "[c]1ccc(Oc2cccc(C3CO3)c2)cc1 + hydrogen atom, [H]", "bond_dissociation_enthalpy_kj_per_mol": 474.8}
{"bond": "C-H", "radicals_formed": "[c]1ccccc1Oc1cccc(C2CO2)c1 + hydrogen atom, [H]", "bond_dissociation_enthalpy_kj_per_mol": 475.7}
{"bond": "C-H", "radicals_formed": "[c]1ccc(Oc2ccccc2)cc1C1CO1 + hydrogen atom, [H]", "bond_dissociation_enthalpy_kj_per_mol": 476.4}
{"bond": "C-H", "radicals_formed": "[c]1c(Oc2ccccc2)cccc1C1CO1 + hydrogen atom, [H]", "bond_dissociation_enthalpy_kj_per_mol": 477.2}
{"bond": "C-H", "radicals_formed": "[c]1ccc(C2CO2)cc1Oc1ccccc1 + hydrogen atom, [H]", "bond_dissociation_enthalpy_kj_per_mol": 481.9}

O=C(O)c1cccnc1-c1ccccc1:

{"bond": "C-C", "radicals_formed": "O=[C]O + [c]1cccnc1-c1ccccc1", "bond_dissociation_enthalpy_kj_per_mol": 418.3}
{"bond": "C-O", "radicals_formed": "O=[C]c1cccnc1-c1ccccc1 + hydroxyl radical, [OH]", "bond_dissociation_enthalpy_kj_per_mol": 445.2}
{"bond": "C-H", "radicals_formed": "O=C(O)c1cc[c]nc1-c1ccccc1 + hydrogen atom, [H]", "bond_dissociation_enthalpy_kj_per_mol": 448.6}
{"bond": "O-H", "radicals_formed": "[O]C(=O)c1cccnc1-c1ccccc1 + hydrogen atom, [H]", "bond_dissociation_enthalpy_kj_per_mol": 453.0}
{"bond": "C-C", "radicals_formed": "O=C(O)c1[c]nccc1 + phenyl radical, [c]1ccccc1", "bond_dissociation_enthalpy_kj_per_mol": 460.6}
{"bond": "C-H", "radicals_formed": "O=C(O)c1cccnc1-c1c[c]ccc1 + hydrogen atom, [H]", "bond_dissociation_enthalpy_kj_per_mol": 471.6}
{"bond": "C-H", "radicals_formed": "O=C(O)c1cccnc1-c1[c]cccc1 + hydrogen atom, [H]", "bond_dissociation_enthalpy_kj_per_mol": 471.7}
{"bond": "C-H", "radicals_formed": "O=C(O)c1cccnc1-c1cc[c]cc1 + hydrogen atom, [H]", "bond_dissociation_enthalpy_kj_per_mol": 472.2}
{"bond": "C-H", "radicals_formed": "O=C(O)c1[c]ccnc1-c1ccccc1 + hydrogen atom, [H]", "bond_dissociation_enthalpy_kj_per_mol": 474.9}
{"bond": "C-H", "radicals_formed": "O=C(O)c1c[c]cnc1-c1ccccc1 + hydrogen atom, [H]", "bond_dissociation_enthalpy_kj_per_mol": 477.0}

NC(=O)c1ncccc1S:

{"bond": "S-H", "radicals_formed": "NC(=O)c1ncccc1[S] + hydrogen atom, [H]", "bond_dissociation_enthalpy_kj_per_mol": 352.0}
{"bond": "C-S", "radicals_formed": "NC(=O)c1[c]cccn1 + sulfanyl radical, [SH]", "bond_dissociation_enthalpy_kj_per_mol": 380.1}
{"bond": "C-C", "radicals_formed": "N[C]=O + Sc1[c]nccc1", "bond_dissociation_enthalpy_kj_per_mol": 420.0}
{"bond": "C-N", "radicals_formed": "amino radical, [NH2] + O=[C]c1ncccc1S", "bond_dissociation_enthalpy_kj_per_mol": 442.2}
{"bond": "C-H", "radicals_formed": "NC(=O)c1n[c]ccc1S + hydrogen atom, [H]", "bond_dissociation_enthalpy_kj_per_mol": 453.3}
{"bond": "C-H", "radicals_formed": "NC(=O)c1ncc[c]c1S + hydrogen atom, [H]", "bond_dissociation_enthalpy_kj_per_mol": 473.1}
{"bond": "C-H", "radicals_formed": "NC(=O)c1nc[c]cc1S + hydrogen atom, [H]", "bond_dissociation_enthalpy_kj_per_mol": 475.3}
{"bond": "N-H", "radicals_formed": "[NH]C(=O)c1ncccc1S + hydrogen atom, [H]", "bond_dissociation_enthalpy_kj_per_mol": 488.0}

C#CCC1C=CCCC1Cc1ccccc1:

{"bond": "C-C", "radicals_formed": "C#C[CH2] + [CH]1C=CCCC1Cc1ccccc1", "bond_dissociation_enthalpy_kj_per_mol": 262.5}
{"bond": "C-C", "radicals_formed": "C#CCC1[CH]CCC=C1 + benzyl radical, [CH2]c1ccccc1", "bond_dissociation_enthalpy_kj_per_mol": 322.2}
{"bond": "C-H", "radicals_formed": "C#CC[C]1C=CCCC1Cc1ccccc1 + hydrogen atom, [H]", "bond_dissociation_enthalpy_kj_per_mol": 347.4}
{"bond": "C-H", "radicals_formed": "C#CCC1C=C[CH]CC1Cc1ccccc1 + hydrogen atom, [H]", "bond_dissociation_enthalpy_kj_per_mol": 350.8}
{"bond": "C-H", "radicals_formed": "C#CCC1C=CCCC1[CH]c1ccccc1 + hydrogen atom, [H]", "bond_dissociation_enthalpy_kj_per_mol": 364.8}
{"bond": "C-H", "radicals_formed": "C#C[CH]C1C=CCCC1Cc1ccccc1 + hydrogen atom, [H]", "bond_dissociation_enthalpy_kj_per_mol": 371.1}
{"bond": "C-H", "radicals_formed": "C#CCC1C=CCC[C]1Cc1ccccc1 + hydrogen atom, [H]", "bond_dissociation_enthalpy_kj_per_mol": 405.6}
{"bond": "C-H", "radicals_formed": "C#CCC1C=CC[CH]C1Cc1ccccc1 + hydrogen atom, [H]", "bond_dissociation_enthalpy_kj_per_mol": 412.7}
{"bond": "C-C", "radicals_formed": "C#CCC1C=CCCC1[CH2] + phenyl radical, [c]1ccccc1", "bond_dissociation_enthalpy_kj_per_mol": 430.4}
{"bond": "C-H", "radicals_formed": "C#CCC1C=[C]CCC1Cc1ccccc1 + hydrogen atom, [H]", "bond_dissociation_enthalpy_kj_per_mol": 457.5}
{"bond": "C-H", "radicals_formed": "C#CCC1[C]=CCCC1Cc1ccccc1 + hydrogen atom, [H]", "bond_dissociation_enthalpy_kj_per_mol": 457.5}
{"bond": "C-H", "radicals_formed": "C#CCC1C=CCCC1Cc1c[c]ccc1 + hydrogen atom, [H]", "bond_dissociation_enthalpy_kj_per_mol": 470.3}
{"bond": "C-H", "radicals_formed": "C#CCC1C=CCCC1Cc1[c]cccc1 + hydrogen atom, [H]", "bond_dissociation_enthalpy_kj_per_mol": 471.1}
{"bond": "C-H", "radicals_formed": "C#CCC1C=CCCC1Cc1cc[c]cc1 + hydrogen atom, [H]", "bond_dissociation_enthalpy_kj_per_mol": 472.2}
{"bond": "C-C", "radicals_formed": "[C]#C + [CH2]C1C=CCCC1Cc1ccccc1", "bond_dissociation_enthalpy_kj_per_mol": 527.3}
{"bond": "C-H", "radicals_formed": "[C]#CCC1C=CCCC1Cc1ccccc1 + hydrogen atom, [H]", "bond_dissociation_enthalpy_kj_per_mol": 556.3}

Cc1ccc(CC(=O)CC(F)F)cc1:

{"bond": "C-C", "radicals_formed": "[CH2]c1ccc(C)cc1 + O=[C]CC(F)F", "bond_dissociation_enthalpy_kj_per_mol": 306.3}
{"bond": "C-H", "radicals_formed": "Cc1ccc([CH]C(=O)CC(F)F)cc1 + hydrogen atom, [H]", "bond_dissociation_enthalpy_kj_per_mol": 347.3}
{"bond": "C-C", "radicals_formed": "Cc1ccc(C[C]=O)cc1 + [CH2]C(F)F", "bond_dissociation_enthalpy_kj_per_mol": 357.4}
{"bond": "C-C", "radicals_formed": "[CH2]C(=O)Cc1ccc(C)cc1 + F[CH]F", "bond_dissociation_enthalpy_kj_per_mol": 372.3}
{"bond": "C-H", "radicals_formed": "[CH2]c1ccc(CC(=O)CC(F)F)cc1 + hydrogen atom, [H]", "bond_dissociation_enthalpy_kj_per_mol": 374.6}
{"bond": "C-H", "radicals_formed": "Cc1ccc(CC(=O)[CH]C(F)F)cc1 + hydrogen atom, [H]", "bond_dissociation_enthalpy_kj_per_mol": 401.8}
{"bond": "C-C", "radicals_formed": "Cc1cc[c]cc1 + [CH2]C(=O)CC(F)F", "bond_dissociation_enthalpy_kj_per_mol": 407.2}
{"bond": "C-H", "radicals_formed": "Cc1ccc(CC(=O)C[C](F)F)cc1 + hydrogen atom, [H]", "bond_dissociation_enthalpy_kj_per_mol": 426.1}
{"bond": "C-C", "radicals_formed": "methyl radical, [CH3] + O=C(Cc1cc[c]cc1)CC(F)F", "bond_dissociation_enthalpy_kj_per_mol": 434.3}
{"bond": "C-H", "radicals_formed": "Cc1c[c]c(CC(=O)CC(F)F)cc1 + hydrogen atom, [H]", "bond_dissociation_enthalpy_kj_per_mol": 470.7}
{"bond": "C-H", "radicals_formed": "Cc1[c]cc(CC(=O)CC(F)F)cc1 + hydrogen atom, [H]", "bond_dissociation_enthalpy_kj_per_mol": 471.1}
{"bond": "C-F", "radicals_formed": "Cc1ccc(CC(=O)C[CH]F)cc1 + fluorine atom, [F]", "bond_dissociation_enthalpy_kj_per_mol": 504.0}

CCN1CCC(C)CC1:

{"bond": "C-N", "radicals_formed": "ethyl radical, [CH2]C + CC1CC[N]CC1", "bond_dissociation_enthalpy_kj_per_mol": 336.2}
{"bond": "C-C", "radicals_formed": "methyl radical, [CH3] + [CH2]N1CCC(C)CC1", "bond_dissociation_enthalpy_kj_per_mol": 339.8}
{"bond": "C-C", "radicals_formed": "CCN1CC[CH]CC1 + methyl radical, [CH3]", "bond_dissociation_enthalpy_kj_per_mol": 375.0}
{"bond": "C-H", "radicals_formed": "CCN1[CH]CC(C)CC1 + hydrogen atom, [H]", "bond_dissociation_enthalpy_kj_per_mol": 385.0}
{"bond": "C-H", "radicals_formed": "C[CH]N1CCC(C)CC1 + hydrogen atom, [H]", "bond_dissociation_enthalpy_kj_per_mol": 385.2}
{"bond": "C-H", "radicals_formed": "CCN1CC[C](C)CC1 + hydrogen atom, [H]", "bond_dissociation_enthalpy_kj_per_mol": 407.7}
{"bond": "C-H", "radicals_formed": "CCN1C[CH]C(C)CC1 + hydrogen atom, [H]", "bond_dissociation_enthalpy_kj_per_mol": 420.6}
{"bond": "C-H", "radicals_formed": "[CH2]CN1CCC(C)CC1 + hydrogen atom, [H]", "bond_dissociation_enthalpy_kj_per_mol": 422.4}
{"bond": "C-H", "radicals_formed": "[CH2]C1CCN(CC)CC1 + hydrogen atom, [H]", "bond_dissociation_enthalpy_kj_per_mol": 426.1}